Computed forces (±0.9 kJ/mol/Å), one bond to hydrogen stretched or pressed. Atoms in the order of the SMILES, hydrogens last

molecule                     bond     relaxed length (Å)  length (Å)  force on H, away from its neighbour (kJ/mol/Å)  energy above the relaxed shape (kJ/mol)
Nc1ccc(CO/C=C/[C@H]2CO2)cc1  C11–H24  1.083               0.953       633.7                                           36.3